# Computed conformers of CCCC(=O)O/N=C\N (gas phase, atoms numbered as in the SMILES, hydrogens last, machine-learned potential, ±0.4 kJ/mol)

conformer	shape	ΔE (kJ/mol)
1	C1-C2-C3-C4 180°; C2-C3-C4-O5 0°; C3-C4-O6-N7 1°; C4-O6-N7-C8 179°; N7-C8-N9-H18 -164°	0.0
2	C1-C2-C3-C4 -72°; C2-C3-C4-O5 -5°; C3-C4-O6-N7 2°; C4-O6-N7-C8 178°; N7-C8-N9-H18 -164°	0.2
3	C1-C2-C3-C4 -179°; C2-C3-C4-O5 97°; C3-C4-O6-N7 -2°; C4-O6-N7-C8 -179°; N7-C8-N9-H18 -165°	2.9
4	C1-C2-C3-C4 59°; C2-C3-C4-O5 -101°; C3-C4-O6-N7 5°; C4-O6-N7-C8 178°; N7-C8-N9-H18 165°	3.6
5	C1-C2-C3-C4 69°; C2-C3-C4-O5 18°; C3-C4-O6-N7 -179°; C4-O6-N7-C8 176°; N7-C8-N9-H18 -162°	4.7